Conformers (computed, gas phase, atoms numbered as in the SMILES, hydrogens last, ±0.004 eV)

C/C=C(\C#N)c1ccc(SC)c(C(C)C)c1F:

{"conformer": "1", "shape": "C2-C3-C6-C7 -46°; C8-C9-S10-C11 -108°; C9-C12-C13-C14 115°", "energy_above_the_lowest_ev": 0.000}
{"conformer": "2", "shape": "C2-C3-C6-C7 -46°; C8-C9-S10-C11 107°; C9-C12-C13-C14 118°", "energy_above_the_lowest_ev": 0.007}
{"conformer": "3", "shape": "C2-C3-C6-C7 -153°; C8-C9-S10-C11 -69°; C9-C12-C13-C14 -63°", "energy_above_the_lowest_ev": 0.046}

C/C=C(/C(=O)O)c1nc(C(C)=O)c[nH]1:

{"conformer": "1", "shape": "C2-C3-C4-O5 179°; C3-C4-O6-H19 180°; C2-C3-C7-N8 0°; N8-C9-C10-C11 0°; hydrogen bond N14-H···O5 1.97 Å", "energy_above_the_lowest_ev": 0.000}
{"conformer": "2", "shape": "C2-C3-C4-O5 -180°; C3-C4-O6-H19 -180°; C2-C3-C7-N8 0°; N8-C9-C10-C11 -180°; hydrogen bond N14-H···O5 1.97 Å", "energy_above_the_lowest_ev": 0.137}
{"conformer": "3", "shape": "C2-C3-C4-O5 -6°; C3-C4-O6-H19 -180°; C2-C3-C7-N8 15°; N8-C9-C10-C11 -1°", "energy_above_the_lowest_ev": 0.144}
{"conformer": "4", "shape": "C2-C3-C4-O5 -12°; C3-C4-O6-H19 1°; C2-C3-C7-N8 -161°; N8-C9-C10-C11 -1°; hydrogen bond O6-H···N8 1.74 Å", "energy_above_the_lowest_ev": 0.145}

C/C=C(/C[P@](C)c1nnc(N(C)c2nnncc2SC)o1)C(C)C:

{"conformer": "1", "shape": "C2-C3-C4-P5 -103°; C3-C4-P5-C6 162°; C4-P5-C7-N8 91°; N9-C10-N11-C12 -32°; C10-N11-C13-N14 127°", "energy_above_the_lowest_ev": 0.000}
{"conformer": "2", "shape": "C2-C3-C4-P5 -99°; C3-C4-P5-C6 39°; C4-P5-C7-N8 107°; N9-C10-N11-C12 23°; C10-N11-C13-N14 -124°", "energy_above_the_lowest_ev": 0.057}
{"conformer": "3", "shape": "C2-C3-C4-P5 -94°; C3-C4-P5-C6 176°; C4-P5-C7-N8 113°; N9-C10-N11-C12 -25°; C10-N11-C13-N14 130°", "energy_above_the_lowest_ev": 0.066}
{"conformer": "4", "shape": "C2-C3-C4-P5 -96°; C3-C4-P5-C6 44°; C4-P5-C7-N8 111°; N9-C10-N11-C12 -122°; C10-N11-C13-N14 -136°", "energy_above_the_lowest_ev": 0.102}
{"conformer": "5", "shape": "C2-C3-C4-P5 -7°; C3-C4-P5-C6 174°; C4-P5-C7-N8 -148°; N9-C10-N11-C12 -103°; C10-N11-C13-N14 -140°", "energy_above_the_lowest_ev": 0.106}

C/C=C(\Cl)n1c(F)nnc1C#CNC(=O)c1cnsc1Cl:

{"conformer": "1", "shape": "C2-C3-N5-C6 124°; C12-N13-C14-O15 2°; N13-C14-C16-C17 -176°", "energy_above_the_lowest_ev": 0.000}
{"conformer": "2", "shape": "C2-C3-N5-C6 123°; C12-N13-C14-O15 0°; N13-C14-C16-C17 177°", "energy_above_the_lowest_ev": 0.000}